Computed bond strengths of CC(CCN)CCCO (gas phase, 298.15 K, ±2 kJ/mol)

{"bond": "C-C", "radicals_formed": "[CH2]C(C)CCCO + [CH2]N", "bond_dissociation_enthalpy_kj_per_mol": 343.5}
{"bond": "C-C", "radicals_formed": "methyl radical ([CH3]) + NCC[CH]CCCO", "bond_dissociation_enthalpy_kj_per_mol": 349.2}
{"bond": "C-N", "radicals_formed": "[CH2]CC(C)CCCO + amino radical ([NH2])", "bond_dissociation_enthalpy_kj_per_mol": 357.9}
{"bond": "C-C", "radicals_formed": "[CH2]CC(C)CCN + [CH2]O", "bond_dissociation_enthalpy_kj_per_mol": 362.6}
{"bond": "C-C", "radicals_formed": "C[CH]CCN + [CH2]CCO", "bond_dissociation_enthalpy_kj_per_mol": 364.8}
{"bond": "C-C", "radicals_formed": "C[CH]CCCO + [CH2]CN", "bond_dissociation_enthalpy_kj_per_mol": 366.5}
{"bond": "C-C", "radicals_formed": "[CH2]C(C)CCN + [CH2]CO", "bond_dissociation_enthalpy_kj_per_mol": 374.4}
{"bond": "C-H", "radicals_formed": "CC(C[CH]N)CCCO + hydrogen atom ([H])", "bond_dissociation_enthalpy_kj_per_mol": 385.5}
{"bond": "C-H", "radicals_formed": "C[C](CCN)CCCO + hydrogen atom ([H])", "bond_dissociation_enthalpy_kj_per_mol": 388.8}
{"bond": "C-O", "radicals_formed": "[CH2]CCC(C)CCN + hydroxyl radical ([OH])", "bond_dissociation_enthalpy_kj_per_mol": 396.5}
{"bond": "C-H", "radicals_formed": "CC(CCN)CC[CH]O + hydrogen atom ([H])", "bond_dissociation_enthalpy_kj_per_mol": 401.4}
{"bond": "C-H", "radicals_formed": "CC([CH]CN)CCCO + hydrogen atom ([H])", "bond_dissociation_enthalpy_kj_per_mol": 403.5}
{"bond": "C-H", "radicals_formed": "CC([CH]CCO)CCN + hydrogen atom ([H])", "bond_dissociation_enthalpy_kj_per_mol": 404.1}
{"bond": "C-H", "radicals_formed": "CC(C[CH]CO)CCN + hydrogen atom ([H])", "bond_dissociation_enthalpy_kj_per_mol": 407.5}
{"bond": "N-H", "radicals_formed": "CC(CC[NH])CCCO + hydrogen atom ([H])", "bond_dissociation_enthalpy_kj_per_mol": 418.2}
{"bond": "C-H", "radicals_formed": "[CH2]C(CCN)CCCO + hydrogen atom ([H])", "bond_dissociation_enthalpy_kj_per_mol": 424.2}
{"bond": "O-H", "radicals_formed": "CC(CCN)CCC[O] + hydrogen atom ([H])", "bond_dissociation_enthalpy_kj_per_mol": 439.6}